**Geometry (calculated, gas phase, Å, at the energy minimum)**

C=CN[C@H]1[C@H](C#N)[C@@H]1C(=O)OCC(=O)C1CSCSC1, C13H16N2O3S2:

Rotational constants (GHz): 0.530, 0.131, 0.127

36
C13H16N2O3S2
O 1.019 1.323 1.996
C 4.000 -3.508 -1.184
C 4.528 -2.282 -1.231
C 1.196 0.276 1.429
H -1.782 -0.645 0.686
H -5.006 0.634 -2.682
C 2.742 -1.847 1.458
C 2.788 -1.253 0.077
C -1.071 0.130 0.965
C -2.630 3.009 -1.139
C -1.179 1.293 -0.009
O 0.212 -0.465 0.895
H -5.331 2.045 -1.663
S -4.320 0.235 -0.461
H -2.097 2.911 0.915
H -1.712 3.512 -1.432
H 3.115 -3.743 -0.611
N 0.822 -3.445 2.160
H -4.434 2.264 0.801
H 4.474 -4.307 -1.730
C -2.394 2.200 0.131
C -4.596 1.277 -1.906
H -1.278 0.472 1.979
H -3.396 3.764 -0.955
C -3.662 1.510 0.637
O -0.304 1.518 -0.806
H 5.415 -2.084 -1.816
H 4.239 -0.290 -0.993
N 4.071 -1.166 -0.526
C 2.527 -0.352 1.246
H 1.934 -1.473 -0.554
H 3.341 0.271 1.581
H 3.701 -2.103 1.882
S -3.103 2.021 -2.576
H -3.493 1.016 1.593
C 1.664 -2.718 1.843

C=CN[C@@H]1[C@H](OC)CS[C@H]1F, C7H12FNOS:

Rotational constants (GHz): 0.986, 0.929, 0.630

23
C7H12FNOS
H -2.197 -1.784 -1.712
H -2.558 -0.477 -0.568
S -1.538 -2.366 0.533
C -1.828 -1.232 -0.853
H -0.964 1.318 0.320
H 0.955 0.492 -3.030
H 0.186 -1.593 2.007
H 1.287 -0.162 0.062
N -0.428 0.707 0.915
C 0.247 1.342 1.945
C 1.378 0.932 2.535
C 0.217 -0.357 0.197
C -0.490 -0.571 -1.147
H 0.143 2.071 -2.951
H 1.778 1.505 3.356
F 1.099 -2.527 0.487
H -0.249 2.239 2.292
O -0.737 0.630 -1.842
C 0.444 1.202 -2.375
H 1.131 1.515 -1.585
H 0.130 -1.240 -1.752
H 1.910 0.042 2.237
C 0.081 -1.687 0.930

C=CN[C@H]1CC(F)(F)[C@H]2CCCC[C@]12N, C11H18F2N2:

Rotational constants (GHz): 0.820, 0.512, 0.377

33
C11H18F2N2
H -1.227 -3.479 1.119
F -2.185 1.725 0.756
H 2.301 2.088 -0.990
H -0.911 -0.084 -1.617
H -2.392 -1.392 0.858
C -0.498 2.006 -1.583
C 1.625 0.032 -0.843
C -0.612 -3.597 1.999
H 0.867 -2.840 3.282
H 1.424 -0.794 -1.529
C 0.394 0.244 0.023
H 2.777 1.084 -2.330
C 0.277 -2.672 2.390
C 1.947 1.294 -1.654
C -1.976 0.567 0.045
H 1.365 1.886 0.791
F -3.123 0.371 -0.661
H -1.728 -0.249 2.023
C -0.211 -1.022 0.653
H -0.711 -4.509 2.565
N 0.731 1.169 1.113
H 2.473 -0.258 -0.222
N 0.587 -1.498 1.742
H 0.993 -0.755 2.287
C -0.773 0.702 -0.865
H 1.009 2.738 -2.955
H -0.088 1.646 1.468
H 0.508 1.081 -3.238
H -0.331 2.804 -0.857
H -0.242 -1.799 -0.117
C 0.747 1.806 -2.453
C -1.666 -0.594 0.992
H -1.351 2.300 -2.194

C=CN[C@H]1CC(F)(F)[C@H]2CCCC[C@@]12N, C11H18F2N2:

Rotational constants (GHz): 0.903, 0.491, 0.387

33
C11H18F2N2
H 1.344 -0.947 0.547
C -0.305 0.166 -0.294
C 2.289 0.176 -1.778
H 0.936 0.462 2.332
H 2.008 2.325 -1.793
C 0.656 -1.025 -0.299
C -2.522 -1.308 1.477
H -2.006 0.673 -1.312
C 1.030 1.902 0.754
H 2.124 -1.964 -1.561
N -1.338 -0.702 1.879
H -0.325 2.236 -0.796
H 0.076 -1.941 -0.159
H -1.812 -0.935 -1.119
C 1.401 1.419 -1.773
H 0.795 1.417 -2.681
H 2.832 0.132 -2.723
F 0.939 3.258 0.901
C 0.438 1.478 -0.591
H -0.092 1.868 2.610
C -0.863 0.439 1.130
H -2.040 -3.341 1.814
H 0.787 -1.223 -2.432
H -3.774 -2.978 1.273
C 0.264 1.174 1.853
H -3.283 -0.603 1.164
F 2.366 1.626 0.843
C 1.467 -1.094 -1.589
H 3.034 0.246 -0.985
H -0.608 -1.363 2.102
C -2.787 -2.619 1.513
H -1.715 1.117 1.007
N -1.318 -0.071 -1.312

C=CN[C@H]1CC(F)(F)[C@@H]2CCCC[C@]21N, C11H18F2N2:

Rotational constants (GHz): 0.814, 0.529, 0.399

33
C11H18F2N2
C -1.157 -3.796 -0.989
H 0.790 -1.842 -0.920
H 1.913 1.546 2.870
H -1.848 -1.210 -1.705
H -1.570 -4.789 -1.066
C 1.177 0.133 1.420
H 2.445 -0.142 -0.918
C 1.577 1.553 1.832
C -1.138 0.811 -1.450
H -1.027 3.192 0.194
H 0.588 2.911 -0.454
H -1.682 -3.634 1.036
H -0.467 -1.746 1.391
C 0.638 0.135 -0.007
F -0.544 1.560 -2.438
H -0.716 -3.364 -1.874
H -0.376 2.281 2.375
N 1.729 0.573 -0.882
C -0.154 2.541 0.253
H 1.415 0.740 -1.829
H -0.431 -0.806 -2.678
F -2.458 1.138 -1.505
H 2.030 -0.547 1.504
C -1.225 -3.150 0.182
C -0.900 -0.680 -1.703
H -1.281 0.760 0.619
H 0.407 -0.218 2.112
H 0.758 3.545 1.938
H 2.415 1.875 1.216
C 0.004 -1.174 -0.547
C -0.534 1.117 -0.097
C 0.422 2.543 1.671
N -0.801 -1.855 0.449

C=CN[C@H]1CC(F)(F)[C@@H]2CCCC[C@@]21N, C11H18F2N2:

Rotational constants (GHz): 0.698, 0.565, 0.435

33
C11H18F2N2
H -1.227 -0.103 -0.336
H 1.969 1.544 -1.333
N 2.039 -0.873 -0.510
H 0.491 -2.049 -1.607
H -0.073 -2.463 1.129
C 0.925 0.044 -0.237
H -2.944 -1.639 -0.263
C 0.509 -0.598 2.029
N -0.413 -1.675 -1.363
C 0.937 0.609 1.201
H 0.087 2.180 2.392
C -1.527 -2.431 -1.641
H 1.172 3.260 0.420
H -1.373 -3.147 -2.438
H -1.427 -1.439 1.597
H -1.052 1.914 -1.179
H -0.534 3.668 0.500
C -2.736 -2.328 -1.068
C -0.024 2.267 -1.065
F -0.057 -0.243 3.214
C 0.956 1.127 -1.309
C 0.163 2.847 0.331
C -0.381 -0.786 -0.242
H -3.544 -2.943 -1.426
H -1.071 1.409 1.338
F 1.616 -1.341 2.374
H 0.781 0.655 -2.277
H 2.864 -0.343 -0.759
C -0.041 1.772 1.390
H 0.125 3.037 -1.822
C -0.430 -1.435 1.165
H 2.280 -1.420 0.307
H 1.942 0.923 1.487